Computed bond lengths and angles (gas phase, atoms numbered as in the SMILES, hydrogens last)

OB(O)OB(O)c1c(O[C@@H]2CCCS2)ccc2c1SCCC2:

{"bond": "O1-B2", "length_angstrom": 1.362}
{"bond": "B2-O3", "length_angstrom": 1.364}
{"bond": "B2-O4", "length_angstrom": 1.373}
{"bond": "O4-B5", "length_angstrom": 1.357}
{"bond": "B5-O6", "length_angstrom": 1.357}
{"bond": "B5-C7", "length_angstrom": 1.587}
{"bond": "C7:C8", "length_angstrom": 1.393}
{"bond": "C8-O9", "length_angstrom": 1.368}
{"bond": "O9-C10", "length_angstrom": 1.424}
{"bond": "C10-C11", "length_angstrom": 1.517}
{"bond": "C11-C12", "length_angstrom": 1.523}
{"bond": "C12-C13", "length_angstrom": 1.523}
{"bond": "C13-S14", "length_angstrom": 1.829}
{"bond": "C8:C15", "length_angstrom": 1.390}
{"bond": "C15:C16", "length_angstrom": 1.389}
{"bond": "C16:C17", "length_angstrom": 1.393}
{"bond": "C17:C18", "length_angstrom": 1.400}
{"bond": "C18-S19", "length_angstrom": 1.770}
{"bond": "S19-C20", "length_angstrom": 1.812}
{"bond": "C20-C21", "length_angstrom": 1.516}
{"bond": "C21-C22", "length_angstrom": 1.522}
{"bond": "C18:C7", "length_angstrom": 1.400}
{"bond": "S14-C10", "length_angstrom": 1.817}
{"bond": "C22-C17", "length_angstrom": 1.507}

{"angle": "O1-B2-O3", "value_degrees": 119.0}
{"angle": "O1-B2-O4", "value_degrees": 124.1}
{"angle": "O3-B2-O4", "value_degrees": 116.9}
{"angle": "B2-O4-B5", "value_degrees": 131.3}
{"angle": "O4-B5-O6", "value_degrees": 116.4}
{"angle": "O4-B5-C7", "value_degrees": 121.2}
{"angle": "O6-B5-C7", "value_degrees": 122.4}
{"angle": "B5-C7-C8", "value_degrees": 116.2}
{"angle": "B5-C7-C18", "value_degrees": 125.4}
{"angle": "C8-C7-C18", "value_degrees": 118.3}
{"angle": "C7-C8-O9", "value_degrees": 114.1}
{"angle": "C7-C8-C15", "value_degrees": 121.7}
{"angle": "O9-C8-C15", "value_degrees": 124.2}
{"angle": "C8-O9-C10", "value_degrees": 118.5}

CC#CCC(=O)SCc1cccs1:

{"bond": "C1-C2", "length_angstrom": 1.459}
{"bond": "C2#C3", "length_angstrom": 1.206}
{"bond": "C3-C4", "length_angstrom": 1.457}
{"bond": "C4-C5", "length_angstrom": 1.524}
{"bond": "C5=O6", "length_angstrom": 1.207}
{"bond": "C5-S7", "length_angstrom": 1.766}
{"bond": "S7-C8", "length_angstrom": 1.819}
{"bond": "C8-C9", "length_angstrom": 1.490}
{"bond": "C9:C10", "length_angstrom": 1.368}
{"bond": "C10:C11", "length_angstrom": 1.422}
{"bond": "C11:C12", "length_angstrom": 1.365}
{"bond": "C12:S13", "length_angstrom": 1.711}
{"bond": "S13:C9", "length_angstrom": 1.720}

{"angle": "C1-C2-C3", "value_degrees": 179.0}
{"angle": "C2-C3-C4", "value_degrees": 178.3}
{"angle": "C3-C4-C5", "value_degrees": 115.2}
{"angle": "C4-C5-O6", "value_degrees": 121.2}
{"angle": "C4-C5-S7", "value_degrees": 115.6}
{"angle": "O6-C5-S7", "value_degrees": 123.2}
{"angle": "C5-S7-C8", "value_degrees": 97.3}
{"angle": "S7-C8-C9", "value_degrees": 109.5}
{"angle": "C8-C9-C10", "value_degrees": 127.5}
{"angle": "C8-C9-S13", "value_degrees": 121.6}
{"angle": "C10-C9-S13", "value_degrees": 110.8}
{"angle": "C9-C10-C11", "value_degrees": 113.0}
{"angle": "C10-C11-C12", "value_degrees": 112.3}
{"angle": "C11-C12-S13", "value_degrees": 111.6}

Cc1nnnc2c1O[C@@](N)(S(C)(=O)=O)[C@H]2N:

{"bond": "C1-C2", "length_angstrom": 1.489}
{"bond": "C2:N3", "length_angstrom": 1.348}
{"bond": "N3:N4", "length_angstrom": 1.316}
{"bond": "N4:N5", "length_angstrom": 1.336}
{"bond": "N5:C6", "length_angstrom": 1.318}
{"bond": "C6:C7", "length_angstrom": 1.375}
{"bond": "C7-O8", "length_angstrom": 1.354}
{"bond": "O8-C9", "length_angstrom": 1.448}
{"bond": "C9-N10", "length_angstrom": 1.420}
{"bond": "C9-S11", "length_angstrom": 1.833}
{"bond": "S11-C12", "length_angstrom": 1.760}
{"bond": "S11=O13", "length_angstrom": 1.438}
{"bond": "S11=O14", "length_angstrom": 1.435}
{"bond": "C9-C15", "length_angstrom": 1.553}
{"bond": "C15-N16", "length_angstrom": 1.454}
{"bond": "C7:C2", "length_angstrom": 1.376}
{"bond": "C15-C6", "length_angstrom": 1.503}

{"angle": "C1-C2-N3", "value_degrees": 118.6}
{"angle": "C1-C2-C7", "value_degrees": 124.5}
{"angle": "N3-C2-C7", "value_degrees": 116.9}
{"angle": "C2-N3-N4", "value_degrees": 122.9}
{"angle": "N3-N4-N5", "value_degrees": 121.6}
{"angle": "N4-N5-C6", "value_degrees": 117.3}
{"angle": "N5-C6-C7", "value_degrees": 123.5}
{"angle": "N5-C6-C15", "value_degrees": 127.1}
{"angle": "C7-C6-C15", "value_degrees": 109.3}
{"angle": "C6-C7-O8", "value_degrees": 113.7}
{"angle": "C6-C7-C2", "value_degrees": 117.9}
{"angle": "O8-C7-C2", "value_degrees": 128.4}
{"angle": "C7-O8-C9", "value_degrees": 105.8}
{"angle": "O8-C9-N10", "value_degrees": 107.9}